Conformers, computed (isolated molecules, atoms numbered as in the SMILES, hydrogens last, machine-learned potential, ±0.4 kJ/mol)

CC(=O)CNC(=O)OCCN

conformer: shape | relative energy (kJ/mol)
- 1: C1-C2-C4-N5 -179°; C2-C4-N5-C6 -180°; C4-N5-C6-O7 -1°; N5-C6-O8-C9 178°; C6-O8-C9-C10 -84° | 0.0
- 2: C1-C2-C4-N5 -180°; C2-C4-N5-C6 -179°; C4-N5-C6-O7 0°; N5-C6-O8-C9 178°; C6-O8-C9-C10 -83° | 2.0
- 3: C1-C2-C4-N5 170°; C2-C4-N5-C6 -73°; C4-N5-C6-O7 -18°; N5-C6-O8-C9 -180°; C6-O8-C9-C10 83° | 4.6
- 4: C1-C2-C4-N5 180°; C2-C4-N5-C6 -176°; C4-N5-C6-O7 -1°; N5-C6-O8-C9 178°; C6-O8-C9-C10 -79° | 6.3
- 5: C1-C2-C4-N5 29°; C2-C4-N5-C6 -93°; C4-N5-C6-O7 2°; N5-C6-O8-C9 180°; C6-O8-C9-C10 176° | 7.6

CS(=O)(=O)[C@H]1CCC=C1c1ccccc1

- 1: C1-S2-C5-C6 -174°; C8-C9-C10-C11 37° | 0.0
- 2: C1-S2-C5-C6 -75°; C8-C9-C10-C11 -157° | 5.1
- 3: C1-S2-C5-C6 -66°; C8-C9-C10-C11 22° | 5.1
- 4: C1-S2-C5-C6 -78°; C8-C9-C10-C11 -143° | 7.7
- 5: C1-S2-C5-C6 73°; C8-C9-C10-C11 -152° | 8.8

CCc1c(C(=O)[N+](=O)[O-])cc(N(C)O)c(OC=O)c1[N+](=O)[O-]

- 1: C1-C2-C3-C4 87°; C3-C4-C5-O6 -15°; C4-C5-N7-O8 104°; C10-C11-N12-C13 105°; C11-N12-O14-H32 -111° | 0.0
- 2: C1-C2-C3-C4 86°; C3-C4-C5-O6 -12°; C4-C5-N7-O8 -85°; C10-C11-N12-C13 -69°; C11-N12-O14-H32 111° | 5.6
- 3: C1-C2-C3-C4 -86°; C3-C4-C5-O6 13°; C4-C5-N7-O8 81°; C10-C11-N12-C13 110°; C11-N12-O14-H32 -118° | 6.4
- 4: C1-C2-C3-C4 -111°; C3-C4-C5-O6 -138°; C4-C5-N7-O8 -141°; C10-C11-N12-C13 -55°; C11-N12-O14-H32 88°; hydrogen bond O14-H···O18 2.17 Å | 8.7
- 5: C1-C2-C3-C4 -85°; C3-C4-C5-O6 12°; C4-C5-N7-O8 80°; C10-C11-N12-C13 -4°; C11-N12-O14-H32 114° | 11.0

O=C(NCS)c1cccc(CO)c1

- 1: O1-C2-N3-C4 -7°; C2-N3-C4-S5 -74°; N3-C4-S5-H17 69°; O1-C2-C6-C7 19°; C9-C10-C11-O12 131° | 0.0
- 2: O1-C2-N3-C4 -7°; C2-N3-C4-S5 -74°; N3-C4-S5-H17 69°; O1-C2-C6-C7 -157°; C9-C10-C11-O12 -52° | 0.6
- 3: O1-C2-N3-C4 7°; C2-N3-C4-S5 76°; N3-C4-S5-H17 -69°; O1-C2-C6-C7 -157°; C9-C10-C11-O12 43° | 2.6
- 4: O1-C2-N3-C4 -8°; C2-N3-C4-S5 -76°; N3-C4-S5-H17 70°; O1-C2-C6-C7 159°; C9-C10-C11-O12 47° | 2.9
- 5: O1-C2-N3-C4 -7°; C2-N3-C4-S5 -74°; N3-C4-S5-H17 69°; O1-C2-C6-C7 -154°; C9-C10-C11-O12 -139° | 6.0

CS/C=C/C(=O)OCOC(F)(F)F

- 1: C1-S2-C3-C4 175°; C3-C4-C5-O6 173°; C4-C5-O7-C8 174°; C5-O7-C8-O9 -85°; O7-C8-O9-C10 -85° | 0.0
- 2: C1-S2-C3-C4 -180°; C3-C4-C5-O6 0°; C4-C5-O7-C8 180°; C5-O7-C8-O9 -177°; O7-C8-O9-C10 -90° | 3.4
- 3: C1-S2-C3-C4 -179°; C3-C4-C5-O6 0°; C4-C5-O7-C8 180°; C5-O7-C8-O9 -179°; O7-C8-O9-C10 91° | 3.4
- 4: C1-S2-C3-C4 -177°; C3-C4-C5-O6 1°; C4-C5-O7-C8 176°; C5-O7-C8-O9 -83°; O7-C8-O9-C10 159° | 3.6
- 5: C1-S2-C3-C4 -179°; C3-C4-C5-O6 178°; C4-C5-O7-C8 178°; C5-O7-C8-O9 178°; O7-C8-O9-C10 85° | 5.1

O=C(COc1ccccc1)OCC1CCC1

- 1: O1-C2-C3-O4 -165°; C2-C3-O4-C5 65°; C3-O4-C5-C6 -169°; O1-C2-O11-C12 4°; C2-O11-C12-C13 161° | 0.0
- 2: O1-C2-C3-O4 -149°; C2-C3-O4-C5 62°; C3-O4-C5-C6 -171°; O1-C2-O11-C12 8°; C2-O11-C12-C13 87° | 0.6
- 3: O1-C2-C3-O4 161°; C2-C3-O4-C5 -66°; C3-O4-C5-C6 -5°; O1-C2-O11-C12 -4°; C2-O11-C12-C13 -176° | 6.0